Conformers of CC(=O)N[C@@H]1CCC[C@H](C2CC2)N1 (calculated, isolated molecules, atoms numbered as in the SMILES, hydrogens last, ±0.4 kJ/mol)

conformer	shape	ΔE (kJ/mol)
1	C1-C2-N4-C5 173°; C2-N4-C5-C6 -87°; C8-C9-C10-C11 86°; N4 on C5 equatorial; C10 on C9 equatorial	0.00
2	C1-C2-N4-C5 -174°; C2-N4-C5-C6 -171°; C8-C9-C10-C11 -77°; N4 on C5 equatorial; C10 on C9 equatorial	2.40
3	C1-C2-N4-C5 172°; C2-N4-C5-C6 -83°; C8-C9-C10-C11 -76°; N4 on C5 equatorial; C10 on C9 equatorial	7.39
4	C1-C2-N4-C5 -13°; C2-N4-C5-C6 -90°; C8-C9-C10-C11 156°; N4 on C5 equatorial; C10 on C9 equatorial	10.31
5	C1-C2-N4-C5 173°; C2-N4-C5-C6 -88°; C8-C9-C10-C11 30°; N4 on C5 equatorial; C10 on C9 equatorial	11.15